## Computed conformers (isolated molecules, atoms numbered as in the SMILES, hydrogens last, from a machine-learned potential, ±0.1 kcal/mol)

### N=C(CB(O)O)OCCN

conformer: shape, relative energy (kcal/mol)
1: N1-C2-C3-B4 -1°; C2-C3-B4-O5 0°; C3-B4-O5-H14 0°; C3-B4-O6-H15 -180°; N1-C2-O7-C8 0°; hydrogen bond O5-H···N1 1.85 Å, 0.00
2: N1-C2-C3-B4 -123°; C2-C3-B4-O5 149°; C3-B4-O5-H14 177°; C3-B4-O6-H15 1°; N1-C2-O7-C8 -2°, 2.43
3: N1-C2-C3-B4 121°; C2-C3-B4-O5 -149°; C3-B4-O5-H14 3°; C3-B4-O6-H15 -1°; N1-C2-O7-C8 0°, 5.48
4: N1-C2-C3-B4 -110°; C2-C3-B4-O5 173°; C3-B4-O5-H14 179°; C3-B4-O6-H15 180°; N1-C2-O7-C8 4°, 7.11

### CC(=O)N[C@]1(S(N)(=O)=O)Cc2nncnc2CCO1

1: C1-C2-N4-C5 -178°; C2-N4-C5-S6 159°; N4-C5-S6-N7 168°; C5-S6-N7-H24 69°; hydrogen bond N4-H···O8 2.30 Å, 0.00
2: C1-C2-N4-C5 171°; C2-N4-C5-S6 -176°; N4-C5-S6-N7 -76°; C5-S6-N7-H24 137°; hydrogen bond N4-H···O8 2.21 Å, 2.05
3: C1-C2-N4-C5 171°; C2-N4-C5-S6 -55°; N4-C5-S6-N7 86°; C5-S6-N7-H24 -52°; hydrogen bond N7-H···O3 1.94 Å, 3.58
4: C1-C2-N4-C5 172°; C2-N4-C5-S6 174°; N4-C5-S6-N7 169°; C5-S6-N7-H24 124°; hydrogen bond N4-H···O9 2.27 Å, 3.86
5: C1-C2-N4-C5 164°; C2-N4-C5-S6 85°; N4-C5-S6-N7 -49°; C5-S6-N7-H24 72°, 3.92

### FCCC(=S)c1ccccc1

1: F1-C2-C3-C4 68°; C2-C3-C4-S5 74°; C3-C4-C6-C7 -157°, 0.00
2: F1-C2-C3-C4 177°; C2-C3-C4-S5 97°; C3-C4-C6-C7 177°, 0.48
3: F1-C2-C3-C4 63°; C2-C3-C4-S5 -117°; C3-C4-C6-C7 28°, 1.07
4: F1-C2-C3-C4 64°; C2-C3-C4-S5 75°; C3-C4-C6-C7 -31°, 1.23

### O=C(O[C@]1(CCO)CCCCOC1)[C@@]1(OC(F)(F)F)CCO1

1: O1-C2-O3-C4 1°; C2-O3-C4-C5 -176°; O3-C4-C5-C6 71°; C4-C5-C6-O7 88°; C5-C6-O7-H27 -34°; hydrogen bond O7-H···O12 1.91 Å, 0.00
2: O1-C2-O3-C4 1°; C2-O3-C4-C5 -176°; O3-C4-C5-C6 71°; C4-C5-C6-O7 87°; C5-C6-O7-H27 -31°; hydrogen bond O7-H···O12 1.90 Å, 0.41
3: O1-C2-O3-C4 -7°; C2-O3-C4-C5 -163°; O3-C4-C5-C6 74°; C4-C5-C6-O7 -49°; C5-C6-O7-H27 -33°, 0.44
4: O1-C2-O3-C4 14°; C2-O3-C4-C5 -71°; O3-C4-C5-C6 -29°; C4-C5-C6-O7 -58°; C5-C6-O7-H27 89°, 0.53
5: O1-C2-O3-C4 -8°; C2-O3-C4-C5 -63°; O3-C4-C5-C6 -57°; C4-C5-C6-O7 173°; C5-C6-O7-H27 63°, 1.05

### C#CCc1ccc(C=C)[nH]1

1: C2-C3-C4-C5 160°; C6-C7-C8-C9 180°, 0.00
2: C2-C3-C4-C5 -163°; C6-C7-C8-C9 1°, 1.23

### N[C@](O)([SiH3])CC=O

1: H8-N1-C2-O3 -62°; N1-C2-O3-H10 60°; N1-C2-C5-C6 -66°; C2-C5-C6-O7 -3°; hydrogen bond O3-H···O7 2.17 Å, 0.00
2: H8-N1-C2-O3 -59°; N1-C2-O3-H10 179°; N1-C2-C5-C6 -177°; C2-C5-C6-O7 5°; hydrogen bond O3-H···O7 2.12 Å, 0.16
3: H8-N1-C2-O3 -65°; N1-C2-O3-H10 -52°; N1-C2-C5-C6 68°; C2-C5-C6-O7 7°, 2.22
4: H8-N1-C2-O3 65°; N1-C2-O3-H10 41°; N1-C2-C5-C6 61°; C2-C5-C6-O7 -11°; hydrogen bond N1-H···O7 2.20 Å, 2.29
5: H8-N1-C2-O3 -47°; N1-C2-O3-H10 -73°; N1-C2-C5-C6 77°; C2-C5-C6-O7 26°, 2.40